Torsional profiles (computed, gas phase, the rest relaxed at each angle, atoms numbered as in the SMILES, hydrogens last, ±0.1 kcal/mol)

C=Cc1cccnc1Cl:

| C1-C2-C3-C4 angle (degrees) | torsional energy (kcal/mol) |
| --- | --- |
| 0 | 0.3 |
| 30 | 0.0 |
| 60 | 1.3 |
| 90 | 3.4 |
| 120 | 3.2 |
| 150 | 2.3 |
| 180 | 2.3 |
| 210 | 2.3 |
| 240 | 3.2 |
| 270 | 3.4 |
| 300 | 1.3 |
| 330 | 0.0 |

CSCCBr:

| C1-S2-C3-C4 angle (degrees) | torsional energy (kcal/mol) |
| --- | --- |
| 0 | 4.9 |
| 30 | 2.9 |
| 60 | 0.4 |
| 90 | 0.3 |
| 120 | 1.7 |
| 150 | 1.6 |
| 180 | 1.1 |
| 210 | 1.6 |
| 240 | 1.7 |
| 270 | 0.3 |
| 300 | 0.4 |
| 330 | 2.9 |